Bond lengths and angles, calculated (gas phase, atoms numbered as in the SMILES, hydrogens last)

C=C(C)[C@H]1C[C@H]1C(=O)O

{"bond": "C1=C2", "length_angstrom": 1.332}
{"bond": "C2-C3", "length_angstrom": 1.500}
{"bond": "C2-C4", "length_angstrom": 1.487}
{"bond": "C4-C5", "length_angstrom": 1.485}
{"bond": "C5-C6", "length_angstrom": 1.508}
{"bond": "C6-C7", "length_angstrom": 1.476}
{"bond": "C7=O8", "length_angstrom": 1.204}
{"bond": "C7-O9", "length_angstrom": 1.353}
{"bond": "C6-C4", "length_angstrom": 1.531}

{"angle": "C1-C2-C3", "value_degrees": 122.8}
{"angle": "C1-C2-C4", "value_degrees": 122.2}
{"angle": "C3-C2-C4", "value_degrees": 115.0}
{"angle": "C2-C4-C5", "value_degrees": 123.5}
{"angle": "C2-C4-C6", "value_degrees": 121.5}
{"angle": "C5-C4-C6", "value_degrees": 60.0}
{"angle": "C4-C5-C6", "value_degrees": 61.5}
{"angle": "C5-C6-C7", "value_degrees": 117.5}
{"angle": "C5-C6-C4", "value_degrees": 58.5}
{"angle": "C7-C6-C4", "value_degrees": 118.3}
{"angle": "C6-C7-O8", "value_degrees": 126.2}
{"angle": "C6-C7-O9", "value_degrees": 111.4}
{"angle": "O8-C7-O9", "value_degrees": 122.4}

C=CC[C@H]1O[C@H]1Cc1ccccc1

{"bond": "C1=C2", "length_angstrom": 1.332}
{"bond": "C2-C3", "length_angstrom": 1.500}
{"bond": "C3-C4", "length_angstrom": 1.505}
{"bond": "C4-O5", "length_angstrom": 1.434}
{"bond": "O5-C6", "length_angstrom": 1.430}
{"bond": "C6-C7", "length_angstrom": 1.508}
{"bond": "C7-C8", "length_angstrom": 1.506}
{"bond": "C8:C9", "length_angstrom": 1.396}
{"bond": "C9:C10", "length_angstrom": 1.390}
{"bond": "C10:C11", "length_angstrom": 1.391}
{"bond": "C11:C12", "length_angstrom": 1.390}
{"bond": "C12:C13", "length_angstrom": 1.391}
{"bond": "C6-C4", "length_angstrom": 1.465}
{"bond": "C13:C8", "length_angstrom": 1.394}

{"angle": "C1-C2-C3", "value_degrees": 124.1}
{"angle": "C2-C3-C4", "value_degrees": 110.8}
{"angle": "C3-C4-O5", "value_degrees": 117.7}
{"angle": "C3-C4-C6", "value_degrees": 124.4}
{"angle": "O5-C4-C6", "value_degrees": 59.1}
{"angle": "C4-O5-C6", "value_degrees": 61.5}
{"angle": "O5-C6-C7", "value_degrees": 116.8}
{"angle": "O5-C6-C4", "value_degrees": 59.4}
{"angle": "C7-C6-C4", "value_degrees": 124.3}
{"angle": "C6-C7-C8", "value_degrees": 111.5}
{"angle": "C7-C8-C9", "value_degrees": 120.6}
{"angle": "C7-C8-C13", "value_degrees": 120.8}
{"angle": "C9-C8-C13", "value_degrees": 118.5}
{"angle": "C8-C9-C10", "value_degrees": 120.8}

C=CC[C@H]1O[C@@H]1Cc1ccccc1

{"bond": "C1=C2", "length_angstrom": 1.332}
{"bond": "C2-C3", "length_angstrom": 1.499}
{"bond": "C3-C4", "length_angstrom": 1.504}
{"bond": "C4-O5", "length_angstrom": 1.433}
{"bond": "O5-C6", "length_angstrom": 1.431}
{"bond": "C6-C7", "length_angstrom": 1.505}
{"bond": "C7-C8", "length_angstrom": 1.506}
{"bond": "C8:C9", "length_angstrom": 1.393}
{"bond": "C9:C10", "length_angstrom": 1.392}
{"bond": "C10:C11", "length_angstrom": 1.389}
{"bond": "C11:C12", "length_angstrom": 1.392}
{"bond": "C12:C13", "length_angstrom": 1.389}
{"bond": "C6-C4", "length_angstrom": 1.461}
{"bond": "C13:C8", "length_angstrom": 1.396}

{"angle": "C1-C2-C3", "value_degrees": 124.3}
{"angle": "C2-C3-C4", "value_degrees": 110.6}
{"angle": "C3-C4-O5", "value_degrees": 117.0}
{"angle": "C3-C4-C6", "value_degrees": 121.7}
{"angle": "O5-C4-C6", "value_degrees": 59.3}
{"angle": "C4-O5-C6", "value_degrees": 61.3}
{"angle": "O5-C6-C7", "value_degrees": 116.8}
{"angle": "O5-C6-C4", "value_degrees": 59.4}
{"angle": "C7-C6-C4", "value_degrees": 122.0}
{"angle": "C6-C7-C8", "value_degrees": 110.6}
{"angle": "C7-C8-C9", "value_degrees": 120.9}
{"angle": "C7-C8-C13", "value_degrees": 120.4}
{"angle": "C9-C8-C13", "value_degrees": 118.7}
{"angle": "C8-C9-C10", "value_degrees": 120.8}

NC(=O)CC(=O)[C@H](O)c1ccc(N)cc1

{"bond": "N1-C2", "length_angstrom": 1.353}
{"bond": "C2=O3", "length_angstrom": 1.215}
{"bond": "C2-C4", "length_angstrom": 1.525}
{"bond": "C4-C5", "length_angstrom": 1.506}
{"bond": "C5=O6", "length_angstrom": 1.216}
{"bond": "C5-C7", "length_angstrom": 1.523}
{"bond": "C7-O8", "length_angstrom": 1.400}
{"bond": "C7-C9", "length_angstrom": 1.511}
{"bond": "C9:C10", "length_angstrom": 1.390}
{"bond": "C10:C11", "length_angstrom": 1.389}
{"bond": "C11:C12", "length_angstrom": 1.395}
{"bond": "C12-N13", "length_angstrom": 1.393}
{"bond": "C12:C14", "length_angstrom": 1.399}
{"bond": "C14:C15", "length_angstrom": 1.385}
{"bond": "C15:C9", "length_angstrom": 1.394}

{"angle": "N1-C2-O3", "value_degrees": 123.8}
{"angle": "N1-C2-C4", "value_degrees": 115.9}
{"angle": "O3-C2-C4", "value_degrees": 120.3}
{"angle": "C2-C4-C5", "value_degrees": 116.6}
{"angle": "C4-C5-O6", "value_degrees": 123.2}
{"angle": "C4-C5-C7", "value_degrees": 117.4}
{"angle": "O6-C5-C7", "value_degrees": 119.4}
{"angle": "C5-C7-O8", "value_degrees": 109.8}
{"angle": "C5-C7-C9", "value_degrees": 109.1}
{"angle": "O8-C7-C9", "value_degrees": 112.1}
{"angle": "C7-C9-C10", "value_degrees": 121.4}
{"angle": "C7-C9-C15", "value_degrees": 119.9}
{"angle": "C10-C9-C15", "value_degrees": 118.7}
{"angle": "C9-C10-C11", "value_degrees": 121.0}

C=C(/C=C/Cc1ccccc1)CCl

{"bond": "C1=C2", "length_angstrom": 1.341}
{"bond": "C2-C3", "length_angstrom": 1.461}
{"bond": "C3=C4", "length_angstrom": 1.338}
{"bond": "C4-C5", "length_angstrom": 1.505}
{"bond": "C5-C6", "length_angstrom": 1.502}
{"bond": "C6:C7", "length_angstrom": 1.394}
{"bond": "C7:C8", "length_angstrom": 1.391}
{"bond": "C8:C9", "length_angstrom": 1.391}
{"bond": "C9:C10", "length_angstrom": 1.391}
{"bond": "C10:C11", "length_angstrom": 1.391}
{"bond": "C2-C12", "length_angstrom": 1.495}
{"bond": "C12-Cl13", "length_angstrom": 1.798}
{"bond": "C11:C6", "length_angstrom": 1.394}

{"angle": "C1-C2-C3", "value_degrees": 120.8}
{"angle": "C1-C2-C12", "value_degrees": 119.4}
{"angle": "C3-C2-C12", "value_degrees": 119.8}
{"angle": "C2-C3-C4", "value_degrees": 125.2}
{"angle": "C3-C4-C5", "value_degrees": 125.2}
{"angle": "C4-C5-C6", "value_degrees": 114.5}
{"angle": "C5-C6-C7", "value_degrees": 120.6}
{"angle": "C5-C6-C11", "value_degrees": 120.7}
{"angle": "C7-C6-C11", "value_degrees": 118.7}
{"angle": "C6-C7-C8", "value_degrees": 120.8}
{"angle": "C7-C8-C9", "value_degrees": 120.1}
{"angle": "C8-C9-C10", "value_degrees": 119.6}
{"angle": "C9-C10-C11", "value_degrees": 120.1}
{"angle": "C10-C11-C6", "value_degrees": 120.8}

O=C[C@H]1CC[C@H]2N[C@H]3CCC[C@H]3C[C@@H]2C1

{"bond": "O1=C2", "length_angstrom": 1.207}
{"bond": "C2-C3", "length_angstrom": 1.510}
{"bond": "C3-C4", "length_angstrom": 1.525}
{"bond": "C4-C5", "length_angstrom": 1.526}
{"bond": "C5-C6", "length_angstrom": 1.519}
{"bond": "C6-N7", "length_angstrom": 1.455}
{"bond": "N7-C8", "length_angstrom": 1.459}
{"bond": "C8-C9", "length_angstrom": 1.522}
{"bond": "C9-C10", "length_angstrom": 1.540}
{"bond": "C10-C11", "length_angstrom": 1.546}
{"bond": "C11-C12", "length_angstrom": 1.538}
{"bond": "C12-C13", "length_angstrom": 1.524}
{"bond": "C13-C14", "length_angstrom": 1.525}
{"bond": "C14-C15", "length_angstrom": 1.524}
{"bond": "C15-C3", "length_angstrom": 1.531}
{"bond": "C14-C6", "length_angstrom": 1.526}
{"bond": "C12-C8", "length_angstrom": 1.530}

{"angle": "O1-C2-C3", "value_degrees": 125.3}
{"angle": "C2-C3-C4", "value_degrees": 112.6}
{"angle": "C2-C3-C15", "value_degrees": 110.1}
{"angle": "C4-C3-C15", "value_degrees": 111.8}
{"angle": "C3-C4-C5", "value_degrees": 111.6}
{"angle": "C4-C5-C6", "value_degrees": 111.5}
{"angle": "C5-C6-N7", "value_degrees": 110.3}
{"angle": "C5-C6-C14", "value_degrees": 110.8}
{"angle": "N7-C6-C14", "value_degrees": 108.5}
{"angle": "C6-N7-C8", "value_degrees": 112.9}
{"angle": "N7-C8-C9", "value_degrees": 109.7}
{"angle": "N7-C8-C12", "value_degrees": 108.9}
{"angle": "C9-C8-C12", "value_degrees": 102.6}
{"angle": "C8-C9-C10", "value_degrees": 104.4}